## Geometry and vibrations of CC(O)(O)CC(N)=O, C4H9NO3 (calculated, gas phase, Å, at the energy minimum)

Frequencies (harmonic, cm-1): 55, 110, 203, 244, 265, 320, 330, 356, 400, 433, 508, 524, 557, 619, 693, 717, 843, 889, 924, 969, 987, 1091, 1118, 1150, 1174, 1266, 1304, 1369, 1411, 1423, 1473, 1487, 1496, 1511, 1634, 1747, 3052, 3074, 3131, 3136, 3146, 3603, 3623, 3744, 3827
Zero-point energy: 370.4 kJ/mol
Entropy at 298.15 K (vibrations below 60 cm^-1 counted as 60): 381.1 J/(mol K)
Rotational constants (GHz): 3.658, 1.454, 1.313

17
CC(O)(O)CC(N)=O
C 1.41 -1.61 0.48
C 0.80 -0.33 -0.06
O 0.49 -0.46 -1.44
O 1.73 0.69 0.14
C -0.54 -0.02 0.60
C -1.12 1.26 0.04
N -2.39 1.20 -0.41
O -0.47 2.30 0.02
H 0.76 -2.45 0.27
H 2.37 -1.77 -0.01
H 1.58 -1.52 1.55
H 1.33 -0.40 -1.91
H 1.24 1.53 0.06
H -1.22 -0.86 0.45
H -0.38 0.12 1.67
H -2.76 2.01 -0.88
H -2.84 0.32 -0.56